**Computed isomers (isolated molecules, 298.15 K)**

**C6H14N2O2 (±0.2 kcal/mol)**

| isomer | relative enthalpy (kcal/mol) |
| --- | --- |
| ON[C@H]1CC[C@@H](O)CCN1 | 0.0 |
| ON[C@H]1CC[C@H](O)CCN1 | 0.4 |

**C14H22NOP (±0.3 kcal/mol)**

| isomer | relative enthalpy (kcal/mol) |
| --- | --- |
| C[C@H]1C[C@H](NO)c2ccccc2[C@]1(C)P(C)C | 0.4 |
| C[C@H]1C[C@@H](NO)c2ccccc2[C@]1(C)P(C)C | 1.5 |
| C[C@H]1C[C@@H](NO)c2ccccc2[C@@]1(C)P(C)C | 1.2 |
| C[C@H]1C[C@H](NO)c2ccccc2[C@@]1(C)P(C)C | 0.0 |

**C18H30FNO2S (±0.3 kcal/mol)**

| isomer | relative enthalpy (kcal/mol) |
| --- | --- |
| CC(C)(C)[C@H]1[C@H](F)[C@@H](S)[C@@H](O[C@H]2C[C@H]3CCCC[C@@H]32)[C@@H]1/C=N/O | 4.8 |
| CC(C)(C)[C@H]1[C@H](F)[C@H](S)[C@H](O[C@H]2C[C@H]3CCCC[C@@H]32)[C@H]1/C=N\O | 10.7 |
| CC(C)(C)[C@H]1[C@H](F)[C@H](S)[C@@H](O[C@H]2C[C@H]3CCCC[C@H]32)[C@H]1/C=N/O | 4.1 |
| CC(C)(C)[C@H]1[C@H](F)[C@H](S)[C@@H](O[C@H]2C[C@H]3CCCC[C@H]32)[C@@H]1/C=N/O | 0.0 |

**C5H7ClO3S (±0.2 kcal/mol)**

| isomer | relative enthalpy (kcal/mol) |
| --- | --- |
| C[S@](=O)[C@H]1COC(=O)[C@H]1Cl | 2.2 |
| C[S@](=O)[C@@H]1COC(=O)[C@H]1Cl | 0.0 |
| C[S@](=O)[C@H]1COC(=O)[C@@H]1Cl | 0.7 |
| C[S@](=O)[C@@H]1COC(=O)[C@@H]1Cl | 1.5 |

**C9H9FO3 (±0.2 kcal/mol)**

| isomer | relative enthalpy (kcal/mol) |
| --- | --- |
| O=C[C@H](O)[C@H](O)c1ccc(F)cc1 | 0.0 |
| O=C[C@H](O)[C@@H](O)c1ccc(F)cc1 | 0.5 |

**C17H21N3O3 (±0.3 kcal/mol)**

| isomer | relative enthalpy (kcal/mol) |
| --- | --- |
| CC(=O)N[C@H]1CC[C@H](/N=C\c2cccc(C(=O)C(C)=O)c2)CN1 | 4.2 |
| CC(=O)N[C@H]1CC[C@H](/N=C/c2cccc(C(=O)C(C)=O)c2)CN1 | 0.0 |
| CC(=O)N[C@H]1CC[C@@H](/N=C\c2cccc(C(=O)C(C)=O)c2)CN1 | 5.7 |

**C6H9NO4 (±0.5 kcal/mol)**

| isomer | relative enthalpy (kcal/mol) |
| --- | --- |
| CC(=O)NC/C=C/C(=O)OO | 70.3 |
| CC(=O)[C@H](CC=O)C[N+](=O)[O-] | 85.0 |
| CC(=O)OCC(=O)CC(N)=O | 0.0 |

**C10H15NO2Si (±0.2 kcal/mol)**

| isomer | relative enthalpy (kcal/mol) |
| --- | --- |
| C[Si](C)(C)[C@H]1NC(=O)[C@H]1c1ccco1 | 0.0 |
| C[Si](C)(C)[C@H]1NC(=O)[C@@H]1c1ccco1 | 0.5 |